# Computed conformers (gas phase, atoms numbered as in the SMILES, hydrogens last, ±0.4 kJ/mol)

## C=CCCC(=O)SC[C@@H]1CO1

conformer: shape | relative energy (kJ/mol)
1: C1-C2-C3-C4 -114°; C2-C3-C4-C5 66°; C3-C4-C5-O6 51°; C4-C5-S7-C8 -180°; C5-S7-C8-C9 89° | 0.0
2: C1-C2-C3-C4 -116°; C2-C3-C4-C5 -65°; C3-C4-C5-O6 -33°; C4-C5-S7-C8 177°; C5-S7-C8-C9 88° | 0.5
3: C1-C2-C3-C4 117°; C2-C3-C4-C5 67°; C3-C4-C5-O6 19°; C4-C5-S7-C8 -175°; C5-S7-C8-C9 86° | 0.6
4: C1-C2-C3-C4 115°; C2-C3-C4-C5 66°; C3-C4-C5-O6 22°; C4-C5-S7-C8 -177°; C5-S7-C8-C9 79° | 2.1
5: C1-C2-C3-C4 118°; C2-C3-C4-C5 177°; C3-C4-C5-O6 1°; C4-C5-S7-C8 180°; C5-S7-C8-C9 -80° | 3.2

## C=CCCC(=O)SCNC(C)=O

1: C1-C2-C3-C4 116°; C2-C3-C4-C5 -56°; C3-C4-C5-O6 105°; C4-C5-S7-C8 174°; C5-S7-C8-N9 -66° | 0.0
2: C1-C2-C3-C4 112°; C2-C3-C4-C5 -66°; C3-C4-C5-O6 -53°; C4-C5-S7-C8 -178°; C5-S7-C8-N9 -68° | 1.4
3: C1-C2-C3-C4 116°; C2-C3-C4-C5 67°; C3-C4-C5-O6 22°; C4-C5-S7-C8 -176°; C5-S7-C8-N9 -69° | 2.1
4: C1-C2-C3-C4 116°; C2-C3-C4-C5 176°; C3-C4-C5-O6 -62°; C4-C5-S7-C8 -179°; C5-S7-C8-N9 67° | 2.7
5: C1-C2-C3-C4 -117°; C2-C3-C4-C5 -178°; C3-C4-C5-O6 11°; C4-C5-S7-C8 -177°; C5-S7-C8-N9 -68° | 3.1

## C=CCCC(=O)SCO

1: C1-C2-C3-C4 113°; C2-C3-C4-C5 -66°; C3-C4-C5-O6 -50°; C4-C5-S7-C8 178°; C5-S7-C8-O9 66°; hydrogen bond O9-H···O6 2.12 Å | 0.0
2: C1-C2-C3-C4 115°; C2-C3-C4-C5 67°; C3-C4-C5-O6 27°; C4-C5-S7-C8 -174°; C5-S7-C8-O9 -67°; hydrogen bond O9-H···O6 2.12 Å | 0.5
3: C1-C2-C3-C4 1°; C2-C3-C4-C5 71°; C3-C4-C5-O6 34°; C4-C5-S7-C8 -180°; C5-S7-C8-O9 66°; hydrogen bond O9-H···O6 2.13 Å | 0.6
4: C1-C2-C3-C4 116°; C2-C3-C4-C5 175°; C3-C4-C5-O6 -45°; C4-C5-S7-C8 178°; C5-S7-C8-O9 65°; hydrogen bond O9-H···O6 2.11 Å | 1.0
5: C1-C2-C3-C4 117°; C2-C3-C4-C5 178°; C3-C4-C5-O6 4°; C4-C5-S7-C8 -177°; C5-S7-C8-O9 -66°; hydrogen bond O9-H···O6 2.13 Å | 1.6

19
C=CCCC(=O)SCO conformer 1, 0.0 kJ/mol
C 1.74 -1.87 0.21
C 0.46 -2.10 -0.05
C -0.66 -1.73 0.88
C -1.54 -0.63 0.28
C -0.77 0.66 0.15
O -0.12 1.14 1.06
S -0.84 1.41 -1.44
C 0.15 2.89 -1.05
O 1.48 2.60 -0.76
H 2.05 -1.41 1.14
H 2.51 -2.13 -0.50
H 0.17 -2.55 -0.99
H -0.26 -1.39 1.83
H -1.29 -2.60 1.08
H -2.39 -0.42 0.94
H -1.94 -0.92 -0.69
H 0.12 3.51 -1.94
H -0.35 3.39 -0.23
H 1.47 2.14 0.09

19
C=CCCC(=O)SCO conformer 2, 0.5 kJ/mol
C -2.71 0.30 -1.93
C -1.45 0.39 -1.50
C -0.92 1.51 -0.66
C -0.50 1.03 0.73
C 0.70 0.11 0.68
O 1.53 0.14 -0.20
S 0.80 -1.02 2.04
C 2.44 -1.71 1.63
O 2.45 -2.46 0.46
H -3.05 -0.53 -2.52
H -3.44 1.07 -1.69
H -0.75 -0.40 -1.76
H -0.06 1.96 -1.15
H -1.69 2.27 -0.55
H -0.20 1.88 1.35
H -1.31 0.53 1.25
H 2.68 -2.37 2.46
H 3.13 -0.88 1.60
H 2.34 -1.82 -0.25

19
C=CCCC(=O)SCO conformer 3, 0.6 kJ/mol
C -1.29 -0.67 -1.97
C -1.16 0.65 -2.06
C -1.00 1.61 -0.92
C -0.98 0.97 0.46
C 0.29 0.19 0.71
O 1.37 0.53 0.27
S 0.10 -1.21 1.76
C 1.84 -1.75 1.75
O 2.71 -0.85 2.35
H -1.40 -1.27 -2.86
H -1.29 -1.19 -1.02
H -1.16 1.11 -3.05
H -1.82 2.34 -0.96
H -0.08 2.18 -1.06
H -1.01 1.74 1.23
H -1.84 0.32 0.62
H 1.86 -2.68 2.30
H 2.10 -1.93 0.70
H 2.76 -0.09 1.76

19
C=CCCC(=O)SCO conformer 4, 1.0 kJ/mol
C -3.33 -1.49 0.91
C -2.75 -0.63 0.07
C -1.44 0.05 0.33
C -0.38 -0.36 -0.70
C 0.90 0.40 -0.50
O 0.94 1.59 -0.30
S 2.36 -0.59 -0.55
C 3.57 0.76 -0.35
O 3.49 1.39 0.89
H -2.87 -1.75 1.85
H -4.28 -1.95 0.67
H -3.24 -0.39 -0.87
H -1.09 -0.21 1.34
H -1.55 1.13 0.29
H -0.74 -0.13 -1.70
H -0.20 -1.44 -0.66
H 4.54 0.29 -0.44
H 3.41 1.45 -1.18
H 2.66 1.88 0.88

## C=CCCC(=O)SCS

1: C1-C2-C3-C4 0°; C2-C3-C4-C5 -70°; C3-C4-C5-O6 -33°; C4-C5-S7-C8 180°; C5-S7-C8-S9 77° | 0.0
2: C1-C2-C3-C4 -117°; C2-C3-C4-C5 -65°; C3-C4-C5-O6 -26°; C4-C5-S7-C8 176°; C5-S7-C8-S9 -75° | 0.8
3: C1-C2-C3-C4 118°; C2-C3-C4-C5 176°; C3-C4-C5-O6 -5°; C4-C5-S7-C8 178°; C5-S7-C8-S9 -76° | 2.1
4: C1-C2-C3-C4 0°; C2-C3-C4-C5 -178°; C3-C4-C5-O6 3°; C4-C5-S7-C8 -178°; C5-S7-C8-S9 76° | 2.8
5: C1-C2-C3-C4 113°; C2-C3-C4-C5 -66°; C3-C4-C5-O6 -52°; C4-C5-S7-C8 -179°; C5-S7-C8-S9 175° | 7.4

19
C=CCCC(=O)SCS conformer 1, 0.0 kJ/mol
C -1.79 -1.29 -0.49
C -1.19 -1.15 -1.67
C 0.27 -0.93 -1.91
C 1.13 -0.89 -0.65
C 0.87 0.36 0.17
O 0.59 1.43 -0.31
S 1.06 0.11 1.92
C 0.69 1.78 2.47
S -1.06 2.22 2.48
H -1.25 -1.26 0.45
H -2.86 -1.44 -0.43
H -1.80 -1.19 -2.57
H 0.41 -0.00 -2.46
H 0.65 -1.73 -2.56
H 2.18 -0.86 -0.92
H 0.98 -1.77 -0.03
H 1.04 1.85 3.50
H 1.25 2.48 1.85
H -1.17 2.28 1.15

19
C=CCCC(=O)SCS conformer 2, 0.8 kJ/mol
C 3.21 0.61 1.12
C 2.11 0.60 0.38
C 0.94 1.52 0.60
C -0.33 0.76 0.97
C -0.83 -0.12 -0.15
O -0.60 0.08 -1.32
S -1.82 -1.48 0.40
C -2.28 -2.16 -1.21
S -3.54 -1.23 -2.11
H 4.03 -0.07 0.93
H 3.33 1.30 1.95
H 2.02 -0.10 -0.44
H 1.17 2.22 1.40
H 0.75 2.09 -0.30
H -1.14 1.46 1.19
H -0.19 0.15 1.87
H -1.39 -2.25 -1.81
H -2.70 -3.14 -1.01
H -2.73 -0.23 -2.45

19
C=CCCC(=O)SCS conformer 3, 2.1 kJ/mol
C 2.79 2.25 -1.48
C 1.54 2.16 -1.03
C 0.72 0.90 -1.02
C 0.34 0.51 0.40
C -0.56 -0.71 0.44
O -1.01 -1.25 -0.54
S -0.91 -1.27 2.09
C -2.02 -2.63 1.67
S -3.69 -2.17 1.17
H 3.30 1.38 -1.88
H 3.33 3.18 -1.46
H 1.05 3.05 -0.63
H -0.19 1.04 -1.60
H 1.28 0.10 -1.49
H 1.22 0.30 1.01
H -0.19 1.32 0.90
H -1.55 -3.23 0.90
H -2.12 -3.22 2.58
H -3.33 -1.71 -0.03

19
C=CCCC(=O)SCS conformer 4, 2.8 kJ/mol
C -2.04 2.51 -1.35
C -0.75 2.64 -1.08
C 0.17 1.57 -0.56
C -0.50 0.23 -0.34
C 0.45 -0.80 0.21
O 1.60 -0.58 0.50
S -0.29 -2.40 0.42
C 1.13 -3.27 1.12
S 1.49 -2.91 2.85
H -2.57 1.58 -1.22
H -2.62 3.35 -1.72
H -0.28 3.61 -1.23
H 1.00 1.45 -1.25
H 0.62 1.91 0.37
H -1.34 0.32 0.36
H -0.92 -0.16 -1.27
H 0.89 -4.33 1.07
H 1.99 -3.06 0.51
H 1.98 -1.68 2.62

## C=CCCC(=O)SCS(C)(=O)=O

1: C1-C2-C3-C4 114°; C2-C3-C4-C5 65°; C3-C4-C5-O6 33°; C4-C5-S7-C8 -179°; C5-S7-C8-S9 98° | 0.0
2: C1-C2-C3-C4 1°; C2-C3-C4-C5 176°; C3-C4-C5-O6 -47°; C4-C5-S7-C8 176°; C5-S7-C8-S9 100° | 1.2
3: C1-C2-C3-C4 0°; C2-C3-C4-C5 178°; C3-C4-C5-O6 -55°; C4-C5-S7-C8 -178°; C5-S7-C8-S9 -99° | 1.3
4: C1-C2-C3-C4 119°; C2-C3-C4-C5 -57°; C3-C4-C5-O6 101°; C4-C5-S7-C8 173°; C5-S7-C8-S9 99° | 1.5
5: C1-C2-C3-C4 -5°; C2-C3-C4-C5 -64°; C3-C4-C5-O6 133°; C4-C5-S7-C8 179°; C5-S7-C8-S9 100° | 2.4

## C=CCCC(=O)SCSC

1: C1-C2-C3-C4 -4°; C2-C3-C4-C5 -72°; C3-C4-C5-O6 -39°; C4-C5-S7-C8 178°; C5-S7-C8-S9 103° | 0.0
2: C1-C2-C3-C4 -116°; C2-C3-C4-C5 -63°; C3-C4-C5-O6 -33°; C4-C5-S7-C8 179°; C5-S7-C8-S9 105° | 1.4
3: C1-C2-C3-C4 1°; C2-C3-C4-C5 72°; C3-C4-C5-O6 35°; C4-C5-S7-C8 -176°; C5-S7-C8-S9 104° | 2.4
4: C1-C2-C3-C4 117°; C2-C3-C4-C5 177°; C3-C4-C5-O6 4°; C4-C5-S7-C8 179°; C5-S7-C8-S9 -104° | 3.7